Acidities (computed, isolated molecules, 298.15 K, ±2 kJ/mol):

**CC(C)c1cc(Cl)cc(C(=O)O)n1**

| ion formed | atom | deprotonation enthalpy (kJ/mol) |
| --- | --- | --- |
| CC(C)c1cc(Cl)cc(C(=O)[O-])n1 | O | 1421 |

**CC(C)c1cc(N)cc(F)n1**

| ion formed | atom | deprotonation enthalpy (kJ/mol) |
| --- | --- | --- |
| CC(C)c1cc([NH-])cc(F)n1 | N | 1473 |

**CC(C)c1cc(N)nc(Cl)c1**

| ion formed | atom | deprotonation enthalpy (kJ/mol) |
| --- | --- | --- |
| CC(C)c1cc([NH-])nc(Cl)c1 | N | 1482 |

**CC(C)c1cc(O)nc(CO)c1**

| ion formed | atom | deprotonation enthalpy (kJ/mol) |
| --- | --- | --- |
| CC(C)c1cc([O-])nc(CO)c1 | O | 1424 |
| CC(C)c1cc(O)nc(C[O-])c1 | O | 1539 |

**CC(C)c1cc(S(C)(=O)=O)cc(C(N)=O)n1**

| ion formed | atom | deprotonation enthalpy (kJ/mol) |
| --- | --- | --- |
| CC(C)c1cc(S(C)(=O)=O)cc(C([NH-])=O)n1 | N | 1478 |
| [CH2-]S(=O)(=O)c1cc(C(N)=O)nc(C(C)C)c1 | C | 1484 |

**CCc1cc(Br)nc(S(C)(=O)=O)c1**

| ion formed | atom | deprotonation enthalpy (kJ/mol) |
| --- | --- | --- |
| [CH2-]S(=O)(=O)c1cc(CC)cc(Br)n1 | C | 1504 |